Calculated bond lengths and angles of COC(=O)C(=O)/C=C/[C@@H](O)CC(C)=O (gas phase, atoms numbered as in the SMILES, hydrogens last):

bond,length (Å)
C1-O2,1.434
O2-C3,1.327
C3=O4,1.205
C3-C5,1.536
C5=O6,1.210
C5-C7,1.476
C7=C8,1.336
C8-C9,1.490
C9-O10,1.409
C9-C11,1.527
C11-C12,1.513
C12-C13,1.503
C12=O14,1.215
C1-H15,1.087
C1-H16,1.083
C1-H17,1.087
C7-H18,1.079
C8-H19,1.085
C9-H20,1.097
O10-H21,0.963
C11-H22,1.094
C11-H23,1.093
C13-H24,1.090
C13-H25,1.090
C13-H26,1.085

angle,value (degrees)
C1-O2-C3,114.1
O2-C3-O4,125.2
O2-C3-C5,112.0
O4-C3-C5,122.8
C3-C5-O6,120.2
C3-C5-C7,114.9
O6-C5-C7,124.9
C5-C7-C8,119.3
C7-C8-C9,124.5
C8-C9-O10,109.5
C8-C9-C11,110.1
O10-C9-C11,111.1
C9-C11-C12,112.6
C11-C12-C13,116.7